Conformers (computed, isolated molecules, atoms numbered as in the SMILES, hydrogens last, machine-learned potential, ±0.1 kcal/mol)

**C1CSC[C@@H](CN[C@@H]2CSC[C@@H]3CCC[C@H]32)C1**

| conformer | shape | ΔE (kcal/mol) |
| --- | --- | --- |
| 1 | C4-C5-C6-N7 -60°; C5-C6-N7-C8 -171°; C6-N7-C8-C9 -73°; C6 on C5 equatorial; N7 on C8 equatorial; C13 on C12 equatorial; C15 on C16 equatorial | 0.00 |
| 2 | C4-C5-C6-N7 -173°; C5-C6-N7-C8 -170°; C6-N7-C8-C9 -62°; C6 on C5 equatorial; N7 on C8 equatorial; C13 on C12 equatorial; C15 on C16 equatorial | 0.73 |
| 3 | C4-C5-C6-N7 -63°; C5-C6-N7-C8 -170°; C6-N7-C8-C9 -63°; C6 on C5 equatorial; N7 on C8 equatorial; C13 on C12 equatorial; C15 on C16 equatorial | 1.04 |
| 4 | C4-C5-C6-N7 178°; C5-C6-N7-C8 56°; C6-N7-C8-C9 -151°; C6 on C5 equatorial; N7 on C8 equatorial; C13 on C12 equatorial; C15 on C16 equatorial | 2.53 |
| 5 | C4-C5-C6-N7 63°; C5-C6-N7-C8 101°; C6-N7-C8-C9 -148°; C6 on C5 equatorial; N7 on C8 equatorial; C13 on C12 equatorial; C15 on C16 equatorial | 2.84 |

**C1CSC[C@@H](CN[C@@H]2CSC[C@H]3CCC[C@@H]32)C1**

| conformer | shape | ΔE (kcal/mol) |
| --- | --- | --- |
| 1 | C4-C5-C6-N7 60°; C5-C6-N7-C8 -177°; C6-N7-C8-C9 -77°; C6 on C5 equatorial; N7 on C8 axial; C13 on C12 equatorial; C15 on C16 equatorial | 0.00 |
| 2 | C4-C5-C6-N7 -63°; C5-C6-N7-C8 -174°; C6-N7-C8-C9 -65° | 5.69 |
| 3 | C4-C5-C6-N7 -172°; C5-C6-N7-C8 -179°; C6-N7-C8-C9 -145° | 6.36 |
| 4 | C4-C5-C6-N7 -174°; C5-C6-N7-C8 -173°; C6-N7-C8-C9 -62° | 7.27 |

**COC(=O)c1cc(C=O)n[nH]1**

| conformer | shape | ΔE (kcal/mol) |
| --- | --- | --- |
| 1 | C1-O2-C3-O4 0°; O2-C3-C5-C6 0°; C6-C7-C8-O9 0° | 0.00 |
| 2 | C1-O2-C3-O4 0°; O2-C3-C5-C6 180°; C6-C7-C8-O9 0° | 1.15 |
| 3 | C1-O2-C3-O4 0°; O2-C3-C5-C6 0°; C6-C7-C8-O9 -180° | 3.60 |
| 4 | C1-O2-C3-O4 0°; O2-C3-C5-C6 179°; C6-C7-C8-O9 -180° | 4.44 |

17
COC(=O)c1cc(C=O)n[nH]1 conformer 1, 0.00 kcal/mol
C -3.159 -0.844 -0.991
O -1.848 -0.287 -0.815
C -1.169 -0.799 0.210
O -1.579 -1.657 0.955
C 0.164 -0.200 0.345
C 0.863 0.763 -0.347
C 2.096 0.840 0.330
C 3.254 1.694 0.046
O 3.286 2.483 -0.872
N 2.150 -0.013 1.362
N 0.975 -0.625 1.347
H -3.089 -1.914 -1.165
H -3.764 -0.662 -0.108
H -3.573 -0.338 -1.855
H 0.544 1.325 -1.204
H 4.102 1.565 0.736
H 0.748 -1.331 2.027

17
COC(=O)c1cc(C=O)n[nH]1 conformer 2, 1.15 kcal/mol
C -1.182 -1.087 -3.091
O -0.452 -0.409 -2.058
C -0.818 -0.752 -0.810
O -1.679 -1.548 -0.546
C -0.025 -0.023 0.188
C -0.068 -0.057 1.562
C 0.930 0.852 1.959
C 1.344 1.241 3.312
O 0.837 0.794 4.315
N 1.543 1.408 0.905
N 0.950 0.864 -0.149
H -1.026 -2.159 -3.015
H -0.787 -0.704 -4.024
H -2.242 -0.871 -3.001
H -0.717 -0.647 2.182
H 2.160 1.980 3.349
H 1.231 1.119 -1.079

17
COC(=O)c1cc(C=O)n[nH]1 conformer 3, 3.60 kcal/mol
C 3.244 -0.606 -0.851
O 1.860 -0.656 -0.473
C 1.281 0.538 -0.356
O 1.833 1.597 -0.539
C -0.131 0.431 0.026
C -0.985 -0.619 0.282
C -2.212 -0.001 0.592
C -3.469 -0.682 0.944
O -4.508 -0.127 1.204
N -2.119 1.335 0.532
N -0.860 1.561 0.191
H 3.348 -0.131 -1.822
H 3.813 -0.047 -0.114
H 3.569 -1.639 -0.889
H -0.753 -1.668 0.247
H -3.392 -1.784 0.953
H -0.519 2.501 0.074

17
COC(=O)c1cc(C=O)n[nH]1 conformer 4, 4.44 kcal/mol
C -2.779 -1.746 1.173
O -1.927 -0.843 0.453
C -0.628 -0.927 0.786
O -0.181 -1.679 1.611
C 0.176 0.023 0.008
C 1.528 0.281 0.031
C 1.708 1.290 -0.934
C 2.983 1.930 -1.302
O 3.107 2.795 -2.134
N 0.547 1.631 -1.512
N -0.352 0.855 -0.927
H -2.483 -2.773 0.978
H -2.714 -1.550 2.239
H -3.780 -1.555 0.806
H 2.262 -0.194 0.656
H 3.852 1.547 -0.741
H -1.320 0.917 -1.191

**COc1cc(CCO)cc(CNc2cccc3ccccc23)c1**

| conformer | shape | ΔE (kcal/mol) |
| --- | --- | --- |
| 1 | C1-O2-C3-C4 179°; C4-C5-C6-C7 85°; C5-C6-C7-O8 62°; C6-C7-O8-H32 -55°; C9-C10-C11-N12 -21° | 0.00 |
| 2 | C1-O2-C3-C4 -180°; C4-C5-C6-C7 97°; C5-C6-C7-O8 179°; C6-C7-O8-H32 -178°; C9-C10-C11-N12 14° | 1.02 |
| 3 | C1-O2-C3-C4 179°; C4-C5-C6-C7 90°; C5-C6-C7-O8 177°; C6-C7-O8-H32 65°; C9-C10-C11-N12 133° | 1.06 |
| 4 | C1-O2-C3-C4 179°; C4-C5-C6-C7 92°; C5-C6-C7-O8 179°; C6-C7-O8-H32 179°; C9-C10-C11-N12 -74° | 1.46 |
| 5 | C1-O2-C3-C4 0°; C4-C5-C6-C7 -73°; C5-C6-C7-O8 71°; C6-C7-O8-H32 -174°; C9-C10-C11-N12 -103° | 1.54 |

**CN(C)[C@@H]1[C@@H](SB(O)O)C[C@@H]1Cl**

| conformer | shape | ΔE (kcal/mol) |
| --- | --- | --- |
| 1 | C1-N2-C4-C5 -172°; C4-C5-S6-B7 -60°; C5-S6-B7-O8 16°; S6-B7-O8-H21 8°; S6-B7-O9-H22 7°; hydrogen bond O8-H···N2 1.79 Å | 0.00 |
| 2 | C1-N2-C4-C5 172°; C4-C5-S6-B7 180°; C5-S6-B7-O8 1°; S6-B7-O8-H21 0°; S6-B7-O9-H22 0° | 4.32 |
| 3 | C1-N2-C4-C5 172°; C4-C5-S6-B7 60°; C5-S6-B7-O8 -6°; S6-B7-O8-H21 -5°; S6-B7-O9-H22 178° | 6.13 |
| 4 | C1-N2-C4-C5 172°; C4-C5-S6-B7 63°; C5-S6-B7-O8 -13°; S6-B7-O8-H21 -7°; S6-B7-O9-H22 -6° | 6.64 |

**CN(C)[C@@H]1[C@H](Cl)C[C@@H]1SB(O)O**

| conformer | shape | ΔE (kcal/mol) |
| --- | --- | --- |
| 1 | C1-N2-C4-C5 175°; C7-C8-S9-B10 -76°; C8-S9-B10-O11 -25°; S9-B10-O11-H24 -2°; S9-B10-O12-H25 172°; hydrogen bond O11-H···N2 1.75 Å | 0.00 |
| 2 | C1-N2-C4-C5 -64°; C7-C8-S9-B10 -83°; C8-S9-B10-O11 162°; S9-B10-O11-H24 -10°; S9-B10-O12-H25 3°; hydrogen bond O12-H···N2 1.75 Å | 0.91 |
| 3 | C1-N2-C4-C5 175°; C7-C8-S9-B10 146°; C8-S9-B10-O11 5°; S9-B10-O11-H24 1°; S9-B10-O12-H25 -179° | 5.86 |